## Weakest bonds of unstable molecules, computed (isolated molecules, 298.15 K, ±0.02 eV)

| molecule | weakest bond | bond dissociation enthalpy (eV) |
| --- | --- | --- |
| O=CC1CCCC(O[N+](=O)[O-])C1 | N-O | 1.820 |
| CC(CC(C)(C)C)OO | O-O | 1.922 |
| COC(=O)Cc1cccc(OO)c1 | O-O | 0.985 |
| CC(C)(C)CCO[N+](=O)[O-] | N-O | 1.814 |
| O=[N+]([O-])N1C=CNC=C1 | N-N | 0.613 |